## Conformers of NNc1ncon1 (computed, isolated molecules, atoms numbered as in the SMILES, hydrogens last, ±0.004 eV)

conformer: shape | ΔE (eV)
- 1: H8-N1-N2-C3 -32°; N1-N2-C3-N4 166° | 0.000
- 2: H8-N1-N2-C3 34°; N1-N2-C3-N4 30° | 0.076